Electron affinities of radicals, calculated (gas phase, 298.15 K, ±0.02 eV)

radical: anion, electron affinity (eV)
- [CH2]S(=O)c1cc[nH]c(=O)c1: [CH2-]S(=O)c1cc[nH]c(=O)c1, 2.294
- CS(=O)C1=CC(=O)[N]C=C1: CS(=O)c1cc[n-]c(=O)c1, 3.178